Calculated positions (Å), a relaxed molecule. Atoms in the order of the SMILES, hydrogens last

C=C[C@H](C=O)C[C@@H](C=C)c1ccccc1:

Bonds of each atom but hydrogen, with their lengths:
C1: C2 1.33, H16 1.08, H17 1.09
C2: C1 1.33, C3 1.50, H18 1.09
C3: C2 1.50, C4 1.52, C6 1.53, H19 1.10
C4: C3 1.52, O5 1.21, H20 1.10
O5: C4 1.21
C6: C3 1.53, C7 1.53, H21 1.09, H22 1.09
C7: C6 1.53, C8 1.51, C10 1.52, H23 1.10
C8: C7 1.51, C9 1.33, H24 1.08
C9: C8 1.33, H25 1.08, H26 1.08
C10: C7 1.52, C11 1.39, C15 1.40
C11: C10 1.39, C12 1.39, H27 1.08
C12: C11 1.39, C13 1.40, H28 1.08
C13: C12 1.40, C14 1.39, H29 1.09
C14: C13 1.39, C15 1.40, H30 1.07
C15: C10 1.40, C14 1.40, H31 1.07

31
C=C[C@H](C=O)C[C@@H](C=C)c1ccccc1
C -2.28 1.81 1.42
C -0.97 2.03 1.38
C 0.07 0.97 1.57
C 0.70 1.16 2.94
O 1.88 1.35 3.13
C 1.13 0.95 0.47
C 0.55 0.61 -0.90
C 1.59 0.62 -1.99
C 2.89 0.85 -1.84
C -0.16 -0.73 -0.88
C 0.54 -1.90 -0.62
C -0.11 -3.13 -0.57
C -1.49 -3.19 -0.79
C -2.20 -2.03 -1.06
C -1.54 -0.80 -1.10
H -2.99 2.62 1.30
H -2.68 0.81 1.57
H -0.60 3.04 1.22
H -0.44 0.00 1.62
H -0.01 1.13 3.78
H 1.61 1.93 0.44
H 1.91 0.24 0.74
H -0.20 1.37 -1.15
H 1.20 0.41 -2.98
H 3.34 1.06 -0.88
H 3.55 0.83 -2.70
H 1.61 -1.86 -0.47
H 0.45 -4.03 -0.37
H -2.00 -4.15 -0.76
H -3.26 -2.07 -1.23
H -2.09 0.10 -1.30